Enthalpies of isomers, calculated (isolated molecules, 298.15 K)

**C14H13N3O3S (±0.3 kcal/mol)**

isomer: ΔH relative to the lowest isomer listed (kcal/mol)
CS(=O)(=O)c1ccc(/N=C/c2cccc(/C=N/O)c2)cn1: 1.3
CS(=O)(=O)c1ccc(/N=C/c2cccc(/C=N\O)c2)cn1: 3.4
CS(=O)(=O)c1ccc(/N=C\c2cccc(/C=N\O)c2)cn1: 1.8
CS(=O)(=O)c1ccc(/N=C\c2cccc(/C=N/O)c2)cn1: 0.0

**C12H25NO (±0.6 kcal/mol)**

COC(C)(C)[C@@H]1CC[C@@H](N(C)C)CC1: 34.9
CC(C)(C)[C@H]1CN(C(C)(C)C)CCO1: 26.7
CC(C)[C@H]1CCC[C@@H](C)N1CCCO: 27.1
CCO[C@H]1CCCCC[C@@]1(CC)CN: 29.9
CC[C@H](CCC(C)(C)C)CNC(C)=O: 0.0

**C13H17N3O (±0.7 kcal/mol)**

C=C[C@H](O)[C@](C)([C@@H]1C[C@H](C#N)C1)n1cccn1: 43.5
N#Cc1cncc(CCC[C@H]2CCCOC2)n1: 17.2
Cc1cc2[nH]cnc2cc1NC[C@H]1CCOC1: 0.0
CC(C)(C)c1cnc(CCO)c2nnccc12: 20.0
CC(C)(C)c1cccc(CCc2nnno2)c1: 33.6